## Tautomeric equilibria, computed (gas phase, 298.15 K, ±0.014 to 0.03 eV)

tautomer A: tautomer B, ΔH (A to B) (eV), ΔG (A to B) (eV), B at equilibrium (%)
CC(=O)CC(O)C1CCC1: CC(O)=CC(O)C1CCC1, 0.456, 0.478, <1
CC(=O)CC(O)C1CCC1: C=C(O)CC(O)C1CCC1, 0.567, 0.600, <1
CC(=O)CC(O)C=O: C=C(O)CC(O)C=O, 0.492, 0.524, <1
CC(=O)CC(O)C=O: C=C(O)CC(=O)CO, 0.365, 0.384, <1
CC(=O)CC(O)C=O: CC(O)=CC(O)C=O, 0.359, 0.386, <1
CC(=O)CC(O)C=O: C=C(O)C=C(O)CO, 0.652, 0.668, <1
CC(=O)CC(O)CC(=O)CCc1ccccc1: CC(=O)CC(O)C=C(O)CCc1ccccc1, 0.467, 0.497, <1
CC(=O)CC(O)CC(=O)CCc1ccccc1: C=C(O)CC(O)C=C(O)CCc1ccccc1, 0.883, 0.941, <1
CC(=O)CC(O)CC(=O)CCc1ccccc1: CC(O)=CC(O)C=C(O)CCc1ccccc1, 1.090, 1.055, <1
CC(=O)CC(O)CC(=O)CCc1ccccc1: C=C(O)CC(O)CC(O)=CCc1ccccc1, 1.072, 1.074, <1
CC(=O)CC(O)F: CC(O)=CC(O)F, 0.461, 0.458, <1
CC(=O)CC(O)F: C=C(O)CC(O)F, 0.525, 0.546, <1
CC(=O)CC(O)NC(C)=O: CC(=O)CC(O)N=C(C)O, 0.509, 0.543, <1
CC(=O)CC(O)NC(C)=O: CC(O)=CC(O)N=C(C)O, 1.189, 1.197, <1
CC(=O)CC(O)NC(C)=O: C=C(O)CC(O)N=C(C)O, 1.083, 1.125, <1
CC(=O)CC(O)NC(C)=O: C=C(O)NC(O)CC(C)=O, 1.165, 1.196, <1
CC(=O)CC(O)O: C=C(O)CC(O)O, 0.479, 0.505, <1
CC(=O)CC(O)O: CC(O)=CC(O)O, 0.419, 0.420, <1
CC(=O)CC(O)OC(C)=O: C=C(O)OC(O)C=C(C)O, 1.563, 1.618, <1
CC(=O)CC(O)OC(C)=O: CC(=O)OC(O)C=C(C)O, 0.533, 0.539, <1
CC(=O)CC(O)OC(C)=O: C=C(O)OC(O)CC(C)=O, 1.176, 1.212, <1
CC(=O)CC(O)OC(C)=O: C=C(O)CC(O)OC(=C)O, 1.683, 1.746, <1
CC(=O)CC(O)S: C=C(O)CC(O)S, 0.496, 0.509, <1
CC(=O)CC(O)S: CC(O)=CC(O)S, 0.372, 0.380, <1